Calculated positions (Å) and forces (kcal/mol/Å, ±0.2), one bond to hydrogen stretched or pressed. Atoms in the order of the SMILES, hydrogens last

molecule	bond	relaxed length (Å)	length (Å)	force on H, away from its neighbour (kcal/mol/Å)	energy above the relaxed shape (kcal/mol)
C=C[C@@H](F)OC/C=C/C(C)(C)C	C8–H20	1.088	1.002	86.5	3.5
CC#CCOC(=O)OCc1ccc(C)cc1	C11–H24	1.083	1.408	-108.7	23.8
C[C@@H](O)Cc1cccs1	C1–H11	1.090	1.416	-104.3	23.0

C=C[C@@H](F)OC/C=C/C(C)(C)C

atom x y z Fx Fy Fz
C1 0.514 -4.288 -1.507 -0.5 -0.6 -0.4
C2 1.309 -3.651 -0.654 0.0 0.3 0.3
C3 1.554 -2.179 -0.686 -0.4 -0.4 -0.6
F4 2.930 -1.965 -0.557 0.3 0.1 0.0
O5 1.114 -1.638 -1.865 0.4 0.0 0.4
C6 1.101 -0.203 -1.868 -0.5 -0.2 0.2
C7 -0.003 0.344 -1.023 -1.9 0.3 0.4
C8 0.216 1.127 0.035 -77.8 -19.2 -20.1
C9 -0.815 1.738 0.947 -1.7 -0.6 -0.4
C10 -0.641 3.259 0.917 0.3 -0.4 -0.7
C11 -2.238 1.380 0.537 -0.1 0.2 0.8
C12 -0.551 1.233 2.369 0.5 0.4 -0.4
H13 0.365 -5.355 -1.433 0.1 0.5 0.0
H14 0.005 -3.753 -2.295 0.3 -0.1 0.1
H15 1.824 -4.178 0.138 0.1 0.1 0.1
H16 1.111 -1.670 0.175 0.0 0.0 0.1
H17 2.070 0.175 -1.541 0.3 0.1 0.0
H18 0.961 0.061 -2.914 0.1 0.2 0.1
H19 -1.009 0.061 -1.308 -0.4 -0.3 -0.5
H20 1.165 1.351 0.264 81.8 19.5 20.2
H21 -0.827 3.651 -0.083 0.0 0.0 0.2
H22 0.370 3.542 1.212 0.0 0.0 0.0
H23 -1.340 3.733 1.608 -0.2 0.2 0.3
H24 -2.462 1.734 -0.469 -0.1 0.1 -0.1
H25 -2.946 1.843 1.225 -0.2 0.0 -0.1
H26 -2.400 0.302 0.567 0.0 0.0 -0.1
H27 -1.237 1.707 3.072 -0.1 0.1 0.2
H28 -0.688 0.154 2.430 0.0 -0.4 0.0
H29 0.469 1.465 2.682 -0.2 0.0 0.1

CC#CCOC(=O)OCc1ccc(C)cc1

atom x y z Fx Fy Fz
C1 -3.045 -2.393 1.584 0.0 0.2 -0.5
C2 -3.224 -1.628 0.355 0.1 -0.3 0.5
C3 -3.353 -0.996 -0.663 0.0 0.2 -0.2
C4 -3.487 -0.210 -1.884 -0.3 -0.1 -0.2
O5 -2.636 0.948 -1.862 0.6 0.1 -0.1
C6 -1.353 0.684 -2.126 -0.1 0.1 -0.1
O7 -0.908 -0.383 -2.460 -0.1 0.1 0.2
O8 -0.667 1.813 -1.973 0.2 -0.4 0.1
C9 0.764 1.671 -2.125 -0.5 0.5 -0.9
C10 1.397 1.158 -0.868 -2.8 9.0 -2.8
C11 1.648 2.025 0.195 -20.4 88.9 -7.2
C12 2.208 1.553 1.375 -1.5 9.2 0.9
C13 2.535 0.205 1.522 -0.1 -1.6 -1.9
C14 3.115 -0.310 2.810 -0.3 0.5 0.1
C15 2.291 -0.656 0.453 -0.5 0.2 -0.7
C16 1.724 -0.188 -0.728 1.6 -0.3 3.3
H17 -3.113 -3.461 1.385 0.0 0.1 0.0
H18 -2.066 -2.189 2.013 0.0 0.0 0.1
H19 -3.803 -2.130 2.320 0.0 -0.1 0.1
H20 -4.491 0.194 -1.977 0.1 -0.1 0.0
H21 -3.253 -0.815 -2.757 0.0 0.0 0.1
H22 1.100 2.680 -2.350 0.2 -0.3 0.7
H23 0.967 1.017 -2.968 -0.1 -0.5 -0.3
H24 1.329 3.390 0.068 24.5 -105.5 9.4
H25 2.401 2.239 2.189 0.0 -0.3 0.0
H26 3.691 -1.218 2.645 -0.3 0.4 -0.1
H27 3.766 0.431 3.271 0.0 0.0 0.0
H28 2.322 -0.542 3.523 0.2 0.0 -0.2
H29 2.545 -1.704 0.544 0.0 -0.1 0.1
H30 1.523 -0.870 -1.542 -0.4 0.4 -0.4

C[C@@H](O)Cc1cccs1

atom x y z Fx Fy Fz
C1 0.460 -2.926 -0.038 -74.8 -35.3 -2.4
C2 0.343 -1.476 0.368 -8.6 -0.1 0.5
O3 1.664 -0.963 0.448 0.7 -2.9 -0.6
C4 -0.489 -0.673 -0.635 -0.1 1.3 -0.3
C5 -0.580 0.771 -0.260 0.8 -0.2 -0.2
C6 0.227 1.802 -0.665 -0.4 0.1 0.4
C7 -0.086 3.039 -0.034 0.0 0.2 0.1
C8 -1.123 2.926 0.845 -0.1 -0.5 -0.2
S9 -1.721 1.322 0.905 -0.1 0.2 0.2
H10 0.917 -3.002 -1.024 -5.9 -2.9 -1.0
H11 -0.818 -3.535 -0.079 94.1 44.8 2.9
H12 1.082 -3.465 0.673 -5.7 -3.8 0.8
H13 -0.138 -1.406 1.351 0.3 -0.2 -0.1
H14 1.601 -0.022 0.638 -0.5 -0.2 -0.4
H15 -1.484 -1.114 -0.708 0.1 -0.4 0.3
H16 -0.015 -0.754 -1.615 -0.1 -0.1 0.2
H17 1.008 1.675 -1.401 0.2 -0.1 -0.1
H18 0.430 3.966 -0.227 0.1 0.1 -0.2
H19 -1.573 3.696 1.449 0.0 0.1 0.1